Bonds broken and formed (computed, gas phase, 298.15 K, bond dissociation enthalpies in kcal/mol, from a machine-learned potential, ±0.7 kcal/mol)

COC(=O)c1cccc(S(=O)(=O)NCC(C)C)c1 + hydrogen peroxide, OO → CC(C)CNS(=O)(=O)c1cccc(C(=O)O)c1 + methyl hydroperoxide, COO; broken C-O in COC(=O)c1cccc(S(=O)(=O)NCC(C)C)c1 101.4, O-O in hydrogen peroxide, OO 50.1; formed C-O in CC(C)CNS(=O)(=O)c1cccc(C(=O)O)c1 110.1, O-O in methyl hydroperoxide, COO 44.1; ΔH 151.5 - 154.2 = -2.7 kcal/mol